## Acidities of CC#CC(=O)C1CC1 (computed, gas phase, 298.15 K, machine-learned potential, ±1.9 kJ/mol)

| ion formed | atom | deprotonation enthalpy (kJ/mol) |
| --- | --- | --- |
| CC#CC(=O)[C-]1CC1 | C | 1571.2 |